Computed bond lengths and angles (isolated molecules, atoms numbered as in the SMILES, hydrogens last)

CS[C@H]1Cc2ccnnc2[C@H](P(C)C)C[C@H]1/N=C/n1nnc(N)n1

{"bond": "C1-S2", "length_angstrom": 1.806}
{"bond": "S2-C3", "length_angstrom": 1.823}
{"bond": "C3-C4", "length_angstrom": 1.534}
{"bond": "C4-C5", "length_angstrom": 1.501}
{"bond": "C5:C6", "length_angstrom": 1.377}
{"bond": "C6:C7", "length_angstrom": 1.394}
{"bond": "C7:N8", "length_angstrom": 1.326}
{"bond": "N8:N9", "length_angstrom": 1.335}
{"bond": "N9:C10", "length_angstrom": 1.330}
{"bond": "C10-C11", "length_angstrom": 1.503}
{"bond": "C11-P12", "length_angstrom": 1.864}
{"bond": "P12-C13", "length_angstrom": 1.837}
{"bond": "P12-C14", "length_angstrom": 1.846}
{"bond": "C11-C15", "length_angstrom": 1.539}
{"bond": "C15-C16", "length_angstrom": 1.532}
{"bond": "C16-N17", "length_angstrom": 1.454}
{"bond": "N17=C18", "length_angstrom": 1.257}
{"bond": "C18-N19", "length_angstrom": 1.405}
{"bond": "N19:N20", "length_angstrom": 1.326}
{"bond": "N20:N21", "length_angstrom": 1.300}
{"bond": "N21:C22", "length_angstrom": 1.363}
{"bond": "C22-N23", "length_angstrom": 1.365}
{"bond": "C22:N24", "length_angstrom": 1.322}
{"bond": "C16-C3", "length_angstrom": 1.537}
{"bond": "N24:N19", "length_angstrom": 1.339}
{"bond": "C10:C5", "length_angstrom": 1.408}

{"angle": "C1-S2-C3", "value_degrees": 103.2}
{"angle": "S2-C3-C4", "value_degrees": 111.8}
{"angle": "S2-C3-C16", "value_degrees": 110.8}
{"angle": "C4-C3-C16", "value_degrees": 115.1}
{"angle": "C3-C4-C5", "value_degrees": 113.2}
{"angle": "C4-C5-C6", "value_degrees": 121.7}
{"angle": "C4-C5-C10", "value_degrees": 122.2}
{"angle": "C6-C5-C10", "value_degrees": 116.1}
{"angle": "C5-C6-C7", "value_degrees": 118.2}
{"angle": "C6-C7-N8", "value_degrees": 123.4}
{"angle": "C7-N8-N9", "value_degrees": 118.7}
{"angle": "N8-N9-C10", "value_degrees": 120.8}
{"angle": "N9-C10-C11", "value_degrees": 116.9}
{"angle": "N9-C10-C5", "value_degrees": 122.8}

CS[C@H]1Cc2ccnnc2[C@@H](P(C)C)C[C@H]1/N=C/n1nnc(N)n1

{"bond": "C1-S2", "length_angstrom": 1.804}
{"bond": "S2-C3", "length_angstrom": 1.816}
{"bond": "C3-C4", "length_angstrom": 1.536}
{"bond": "C4-C5", "length_angstrom": 1.502}
{"bond": "C5:C6", "length_angstrom": 1.377}
{"bond": "C6:C7", "length_angstrom": 1.393}
{"bond": "C7:N8", "length_angstrom": 1.326}
{"bond": "N8:N9", "length_angstrom": 1.333}
{"bond": "N9:C10", "length_angstrom": 1.330}
{"bond": "C10-C11", "length_angstrom": 1.505}
{"bond": "C11-P12", "length_angstrom": 1.866}
{"bond": "P12-C13", "length_angstrom": 1.837}
{"bond": "P12-C14", "length_angstrom": 1.847}
{"bond": "C11-C15", "length_angstrom": 1.540}
{"bond": "C15-C16", "length_angstrom": 1.527}
{"bond": "C16-N17", "length_angstrom": 1.453}
{"bond": "N17=C18", "length_angstrom": 1.256}
{"bond": "C18-N19", "length_angstrom": 1.405}
{"bond": "N19:N20", "length_angstrom": 1.326}
{"bond": "N20:N21", "length_angstrom": 1.301}
{"bond": "N21:C22", "length_angstrom": 1.363}
{"bond": "C22-N23", "length_angstrom": 1.365}
{"bond": "C22:N24", "length_angstrom": 1.322}
{"bond": "C16-C3", "length_angstrom": 1.537}
{"bond": "N24:N19", "length_angstrom": 1.338}
{"bond": "C10:C5", "length_angstrom": 1.407}

{"angle": "C1-S2-C3", "value_degrees": 101.4}
{"angle": "S2-C3-C4", "value_degrees": 108.2}
{"angle": "S2-C3-C16", "value_degrees": 115.1}
{"angle": "C4-C3-C16", "value_degrees": 112.2}
{"angle": "C3-C4-C5", "value_degrees": 113.9}
{"angle": "C4-C5-C6", "value_degrees": 121.7}
{"angle": "C4-C5-C10", "value_degrees": 122.1}
{"angle": "C6-C5-C10", "value_degrees": 116.1}
{"angle": "C5-C6-C7", "value_degrees": 118.1}
{"angle": "C6-C7-N8", "value_degrees": 123.4}
{"angle": "C7-N8-N9", "value_degrees": 118.7}
{"angle": "N8-N9-C10", "value_degrees": 120.9}
{"angle": "N9-C10-C11", "value_degrees": 116.4}
{"angle": "N9-C10-C5", "value_degrees": 122.7}